# Proton affinities, computed (isolated molecules, 298.15 K, ±0.02 eV)

## OC(S)OC(F)(F)F

ion formed: atom; proton affinity (eV)
- OC([SH2+])OC(F)(F)F: S; 7.715

## O=[N+]([O-])CNCBr

- O=[N+]([O-])C[NH2+]CBr: N; 8.411

## CSCNS(=O)(=O)CC=O

- CSCNS(=O)(=[OH+])CC=O: O; 8.510
- CSCNS(=O)(=O)CC=[OH+]: O; 8.472
- C[SH+]CNS(=O)(=O)CC=O: S; 8.442

## C=CC(OCC=CCc1ccccc1)C1CCC1

- C=CC([OH+]CC=CCc1ccccc1)C1CCC1: O; 9.163

## NCC1CC(Br)CCC1=O

- [NH3+]CC1CC(Br)CCC1=O: N; 9.775

## NCc1cc(C(N)=O)ccn1

- NCc1cc(C(N)=O)cc[nH+]1: N; 10.024
- NC(=O)c1ccnc(C[NH3+])c1: N; 9.806
- NCc1cc(C(N)=[OH+])ccn1: O; 9.109

## O=C(O)NBr

- OC(=[OH+])NBr: O; 8.448
- O=C([OH2+])NBr: O; 7.123

## COC(=O)C1CCCC(C)N1

- COC(=O)C1CCCC(C)[NH2+]1: N; 10.010